Isomers (calculated, isolated molecules, 298.15 K):

**C4H5NO2 (±0.7 kJ/mol)**

isomer                enthalpy above the lowest of these (kJ/mol)
N#CC[C@@H]1O[C@@H]1O  0
N#CC[C@@H]1O[C@H]1O   2

**C12H10ClN (±3 kJ/mol)**

isomer                 enthalpy above the lowest of these (kJ/mol)
Clc1cccc(Cc2ccccc2)n1  0
Clc1ncccc1Cc1ccccc1    5
Clc1cc(Cc2ccccc2)ccn1  6
Clc1ccnc(Cc2ccccc2)c1  7
Clc1cccnc1Cc1ccccc1    9
Clc1ccc(Cc2ccccc2)cn1  9
Clc1ccc(Cc2ccccc2)nc1  11
Clc1cnccc1Cc1ccccc1    12